# Computed conformers (isolated molecules, atoms numbered as in the SMILES, hydrogens last, ±0.4 kJ/mol)

## C[Si](C)(C)C1(CN)CCCC1

conformer: shape, relative energy (kJ/mol)
1: C1-Si2-C5-C6 -165°; Si2-C5-C6-N7 -50°; C5-C6-N7-H23 -62°, 0.0
2: C1-Si2-C5-C6 -167°; Si2-C5-C6-N7 -59°; C5-C6-N7-H23 74°, 4.8
3: C1-Si2-C5-C6 -172°; Si2-C5-C6-N7 77°; C5-C6-N7-H23 66°, 8.5

## C[Si](C)(C)[C@]1(CN)CNCC[C@@]1(N)NN

1: C1-Si2-C5-C6 -86°; Si2-C5-C6-N7 51°; C5-C6-N7-H27 -164°; C11-C12-N13-H36 50°; C11-C12-N14-N15 -70°; Si2 on C5 equatorial; C6 on C5 axial; N13 on C12 axial; N14 on C12 equatorial, 0.0
2: C1-Si2-C5-C6 -41°; Si2-C5-C6-N7 94°; C5-C6-N7-H27 -31°; C11-C12-N13-H36 63°; C11-C12-N14-N15 -67°; Si2 on C5 axial; C6 on C5 equatorial; N13 on C12 equatorial; N14 on C12 axial; hydrogen bond N7-H···N13 2.19 Å; hydrogen bond N14-H···N7 2.09 Å, 6.3
3: C1-Si2-C5-C6 87°; Si2-C5-C6-N7 -57°; C5-C6-N7-H27 58°; C11-C12-N13-H36 172°; C11-C12-N14-N15 -54°; Si2 on C5 axial; C6 on C5 equatorial; N13 on C12 equatorial; N14 on C12 axial, 11.0
4: C1-Si2-C5-C6 -148°; Si2-C5-C6-N7 -61°; C5-C6-N7-H27 166°; C11-C12-N13-H36 174°; C11-C12-N14-N15 -67°; Si2 on C5 equatorial; C6 on C5 axial; N13 on C12 axial; N14 on C12 equatorial, 12.2
5: C1-Si2-C5-C6 83°; Si2-C5-C6-N7 -179°; C5-C6-N7-H27 171°; C11-C12-N13-H36 50°; C11-C12-N14-N15 -177°; Si2 on C5 equatorial; C6 on C5 axial; N13 on C12 axial; N14 on C12 equatorial; hydrogen bond N7-H···N9 2.20 Å, 14.4

## C[Si](C)(C)[C@]1(CO)CCCOC[C@H]1S(=O)(=O)Nc1ccc[nH]1

1: C1-Si2-C5-C6 30°; Si2-C5-C6-O7 58°; C5-C6-O7-H34 88°; C12-C13-S14-O15 80°; C13-S14-N17-C18 -64°; hydrogen bond O7-H···O16 2.04 Å; hydrogen bond N17-H···O11 2.30 Å; hydrogen bond N22-H···O16 2.27 Å, 0.0
2: C1-Si2-C5-C6 -21°; Si2-C5-C6-O7 175°; C5-C6-O7-H34 -87°; C12-C13-S14-O15 -180°; C13-S14-N17-C18 -62°; hydrogen bond O7-H···O16 2.04 Å, 9.8
3: C1-Si2-C5-C6 -42°; Si2-C5-C6-O7 65°; C5-C6-O7-H34 81°; C12-C13-S14-O15 -163°; C13-S14-N17-C18 -121°; hydrogen bond O7-H···O15 1.83 Å; hydrogen bond N22-H···O11 1.91 Å, 23.6
4: C1-Si2-C5-C6 86°; Si2-C5-C6-O7 67°; C5-C6-O7-H34 -48°; C12-C13-S14-O15 -60°; C13-S14-N17-C18 -158°; hydrogen bond N17-H···O7 1.89 Å; hydrogen bond N22-H···O15 2.21 Å, 29.3
5: C1-Si2-C5-C6 -159°; Si2-C5-C6-O7 -161°; C5-C6-O7-H34 -83°; C12-C13-S14-O15 -179°; C13-S14-N17-C18 -179°; hydrogen bond O7-H···O15 2.01 Å; hydrogen bond N17-H···O11 1.92 Å; hydrogen bond N22-H···O15 2.28 Å, 29.7